## Conformers (calculated, gas phase, atoms numbered as in the SMILES, hydrogens last, machine-learned potential, ±0.4 kJ/mol)

### CC[C@H]1C[C@H](O)[C@@H](N(C)CCCO)[C@]1(/C=N/OCN)S(N)(=O)=O

| conformer | shape | ΔE (kJ/mol) |
| --- | --- | --- |
| 1 | C1-C2-C3-C4 73°; C4-C5-O6-H33 -80°; C5-C7-N8-C9 -177°; C7-N8-C10-C11 149°; N8-C10-C11-C12 -62°; hydrogen bond O6-H···O22 2.24 Å; hydrogen bond O13-H···N8 1.91 Å; hydrogen bond N19-H···O13 2.02 Å | 0.0 |
| 2 | C1-C2-C3-C4 68°; C4-C5-O6-H33 -78°; C5-C7-N8-C9 39°; C7-N8-C10-C11 -168°; N8-C10-C11-C12 163°; hydrogen bond O6-H···O22 1.97 Å; hydrogen bond N21-H···N16 2.16 Å | 8.8 |
| 3 | C1-C2-C3-C4 70°; C4-C5-O6-H33 176°; C5-C7-N8-C9 16°; C7-N8-C10-C11 72°; N8-C10-C11-C12 -177° | 28.8 |
| 4 | C1-C2-C3-C4 70°; C4-C5-O6-H33 -153°; C5-C7-N8-C9 45°; C7-N8-C10-C11 -70°; N8-C10-C11-C12 124°; hydrogen bond O6-H···O13 2.07 Å | 35.4 |
| 5 | C1-C2-C3-C4 -46°; C4-C5-O6-H33 -79°; C5-C7-N8-C9 63°; C7-N8-C10-C11 86°; N8-C10-C11-C12 63°; hydrogen bond O6-H···O22 1.98 Å; hydrogen bond O13-H···N8 1.98 Å | 37.7 |

### CC[C@H]1C[C@@H](O)[C@H](N(C)CCCO)[C@]1(/C=N\OCN)S(N)(=O)=O

| conformer | shape | ΔE (kJ/mol) |
| --- | --- | --- |
| 1 | C1-C2-C3-C4 63°; C4-C5-O6-H33 -60°; C5-C7-N8-C9 152°; C7-N8-C10-C11 -88°; N8-C10-C11-C12 179°; hydrogen bond N21-H···N8 2.27 Å | 0.0 |
| 2 | C1-C2-C3-C4 78°; C4-C5-O6-H33 55°; C5-C7-N8-C9 90°; C7-N8-C10-C11 -150°; N8-C10-C11-C12 175°; hydrogen bond N21-H···O17 2.07 Å | 8.0 |
| 3 | C1-C2-C3-C4 63°; C4-C5-O6-H33 153°; C5-C7-N8-C9 -58°; C7-N8-C10-C11 -156°; N8-C10-C11-C12 55° | 9.6 |
| 4 | C1-C2-C3-C4 167°; C4-C5-O6-H33 44°; C5-C7-N8-C9 155°; C7-N8-C10-C11 75°; N8-C10-C11-C12 99°; hydrogen bond N21-H···N8 2.27 Å | 19.2 |